Effects of one substituent, computed (isolated molecules, 298.15 K, ±0.02 eV)

Bond dissociation enthalpy:

substituent,molecule,product,bond dissociation enthalpy (eV)
cyano,C=CCCCCCC#N,C=CCC[CH]CCC#N + [H],4.308
trifluoromethyl,C=CCCCCCC(F)(F)F,C=CCC[CH]CCC(F)(F)F + [H],4.312
dimethylamino,C=CCCCCCN(C)C,C=CCC[CH]CCN(C)C + [H],4.260
amino,C=CCCCCCN,C=CCC[CH]CCN + [H],4.247
hydroxy,C=CCCCCCO,C=CCC[CH]CCO + [H],4.270
carboxy,C=CCCCCCC(=O)O,C=CCC[CH]CCC(=O)O + [H],4.294
methylsulfonyl,C=CCCCCCS(C)(=O)=O,C=CCC[CH]CCS(C)(=O)=O + [H],4.312
formyl,C=CCCCCCC=O,C=CCC[CH]CCC=O + [H],4.282
mercapto,C=CCCCCCS,C=CCC[CH]CCS + [H],4.287
isopropyl,C=CCCCCCC(C)C,C=CCC[CH]CCC(C)C + [H],4.288
nitro,C=CCCCCC[N+](=O)[O-],C=CCC[CH]CC[N+](=O)[O-] + [H],4.298
benzyl,C=CCCCCCCc1ccccc1,C=CCC[CH]CCCc1ccccc1 + [H],4.288
ethynyl,C#CCCCCCC=C,C#CCC[CH]CCC=C + [H],4.291
acetyl,C=CCCCCCC(C)=O,C=CCC[CH]CCC(C)=O + [H],4.287
methyl,C=CCCCCCC,C=CCC[CH]CCC + [H],4.291
tert-butyl,C=CCCCCCC(C)(C)C,C=CCC[CH]CCC(C)(C)C + [H],4.292
cyclopropyl,C=CCCCCCC1CC1,C=CCC[CH]CCC1CC1 + [H],4.289
carbamoyl,C=CCCCCCC(N)=O,C=CCC[CH]CCC(N)=O + [H],4.258
acetamido,C=CCCCCCNC(C)=O,C=CCC[CH]CCNC(C)=O + [H],4.269
phenyl,C=CCCCCCc1ccccc1,C=CCC[CH]CCc1ccccc1 + [H],4.256
chloro,C=CCCCCCCl,C=CCC[CH]CCCl + [H],4.299
bromo,C=CCCCCCBr,C=CCC[CH]CCBr + [H],4.298
aminomethyl,C=CCCCCCCN,C=CCC[CH]CCCN + [H],4.286
fluoro,C=CCCCCCF,C=CCC[CH]CCF + [H],4.299
hydroxymethyl,C=CCCCCCCO,C=CCC[CH]CCCO + [H],4.240
acetoxy,C=CCCCCCOC(C)=O,C=CCC[CH]CCOC(C)=O + [H],4.292
H,C=CCCCCC,C=CCC[CH]CC + [H],4.287
methoxy,C=CCCCCCOC,C=CCC[CH]CCOC + [H],4.297
methylthio,C=CCCCCCSC,C=CCC[CH]CCSC + [H],4.288
ethyl,C=CCCCCCCC,C=CCC[CH]CCCC + [H],4.264
vinyl,C=CCCCCCC=C,C=CCC[CH]CCC=C + [H],4.277

substituent,molecule,product,bond dissociation enthalpy (eV)
cyano,N#Cc1cccnc1F,N#Cc1[c]ccnc1F + [H],4.980
carboxy,O=C(O)c1cccnc1F,O=C(O)c1[c]ccnc1F + [H],4.973
acetoxy,CC(=O)Oc1cccnc1F,CC(=O)Oc1[c]ccnc1F + [H],4.984
dimethylphosphino,CP(C)c1cccnc1F,CP(C)c1[c]ccnc1F + [H],4.835
benzyl,Fc1ncccc1Cc1ccccc1,Fc1ncc[c]c1Cc1ccccc1 + [H],4.888
phenoxy,Fc1ncccc1Oc1ccccc1,Fc1ncc[c]c1Oc1ccccc1 + [H],4.957
acetyl,CC(=O)c1cccnc1F,CC(=O)c1[c]ccnc1F + [H],4.994
bromo,Fc1ncccc1Br,Fc1ncc[c]c1Br + [H],4.949
acetamido,CC(=O)Nc1cccnc1F,CC(=O)Nc1[c]ccnc1F + [H],4.934
carbamoyl,NC(=O)c1cccnc1F,NC(=O)c1[c]ccnc1F + [H],5.018
methylsulfinyl,CS(=O)c1cccnc1F,CS(=O)c1[c]ccnc1F + [H],5.042
formyl,O=Cc1cccnc1F,O=Cc1[c]ccnc1F + [H],4.998
methyl,Cc1cccnc1F,Cc1[c]ccnc1F + [H],4.893
dimethylamino,CN(C)c1cccnc1F,CN(C)c1[c]ccnc1F + [H],4.784
carboxymethyl,O=C(O)Cc1cccnc1F,O=C(O)Cc1[c]ccnc1F + [H],4.901
H,Fc1ccccn1,Fc1c[c]ccn1 + [H],4.895
hydroxymethyl,OCc1cccnc1F,OCc1[c]ccnc1F + [H],4.949

Proton affinity:

substituent,molecule,product,proton affinity (eV)
vinyl,C=Cc1cnc(Br)cn1,C=Cc1c[nH+]c(Br)cn1,9.051
hydroxy,Oc1cnc(Br)cn1,Oc1c[nH+]c(Br)cn1,8.937
acetamido,CC(=O)Nc1cnc(Br)cn1,CC(=O)Nc1c[nH+]c(Br)cn1,9.207
cyano,N#Cc1cnc(Br)cn1,N#Cc1c[nH+]c(Br)cn1,8.386
aminomethyl,NCc1cnc(Br)cn1,NCc1c[nH+]c(Br)cn1,9.245
amino,Nc1cnc(Br)cn1,Nc1c[nH+]c(Br)cn1,9.211
methylsulfonyl,CS(=O)(=O)c1cnc(Br)cn1,CS(=O)(=O)c1c[nH+]c(Br)cn1,8.638
acetyl,CC(=O)c1cnc(Br)cn1,CC(=O)c1c[nH+]c(Br)cn1,8.843
methylthio,CSc1cnc(Br)cn1,CSc1c[nH+]c(Br)cn1,9.089
mercapto,Sc1cnc(Br)cn1,Sc1c[nH+]c(Br)cn1,8.925
acetoxy,CC(=O)Oc1cnc(Br)cn1,CC(=O)Oc1c[nH+]c(Br)cn1,8.997
methoxycarbonyl,COC(=O)c1cnc(Br)cn1,COC(=O)c1c[nH+]c(Br)cn1,8.879
ethyl,CCc1cnc(Br)cn1,CCc1c[nH+]c(Br)cn1,9.083
bromo,Brc1cnc(Br)cn1,Brc1c[nH+]c(Br)cn1,8.720
carbamoyl,NC(=O)c1cnc(Br)cn1,NC(=O)c1c[nH+]c(Br)cn1,8.859
chloro,Clc1cnc(Br)cn1,Clc1c[nH+]c(Br)cn1,8.693
carboxy,O=C(O)c1cnc(Br)cn1,O=C(O)c1c[nH+]c(Br)cn1,8.687
cyclopropyl,Brc1cnc(C2CC2)cn1,Brc1cnc(C2CC2)c[nH+]1,9.245
isopropyl,CC(C)c1cnc(Br)cn1,CC(C)c1c[nH+]c(Br)cn1,9.114
H,Brc1cnccn1,Brc1cncc[nH+]1,8.874
ethynyl,C#Cc1cnc(Br)cn1,C#Cc1c[nH+]c(Br)cn1,8.866
hydroxymethyl,OCc1cnc(Br)cn1,OCc1c[nH+]c(Br)cn1,9.107
fluoro,Fc1cnc(Br)cn1,Fc1c[nH+]c(Br)cn1,8.617
phenyl,Brc1cnc(-c2ccccc2)cn1,Brc1cnc(-c2ccccc2)c[nH+]1,9.142
trifluoromethyl,FC(F)(F)c1cnc(Br)cn1,FC(F)(F)c1c[nH+]c(Br)cn1,8.546
formyl,O=Cc1cnc(Br)cn1,O=Cc1c[nH+]c(Br)cn1,8.696
dimethylamino,CN(C)c1cnc(Br)cn1,CN(C)c1c[nH+]c(Br)cn1,9.440
methoxy,COc1cnc(Br)cn1,COc1c[nH+]c(Br)cn1,9.090
benzyl,Brc1cnc(Cc2ccccc2)cn1,Brc1cnc(Cc2ccccc2)c[nH+]1,9.207
nitro,O=[N+]([O-])c1cnc(Br)cn1,O=[N+]([O-])c1c[nH+]c(Br)cn1,8.362
tert-butyl,CC(C)(C)c1cnc(Br)cn1,CC(C)(C)c1c[nH+]c(Br)cn1,9.168